Electron affinities of radicals (calculated, gas phase, 298.15 K, ±0.6 kcal/mol):

radical,anion,electron affinity (kcal/mol)
[NH]C(O)(COc1ccccc1)C(F)F,[NH-]C(O)(COc1ccccc1)C(F)F,49.7
NC([O])(COc1ccccc1)C(F)F,NC([O-])(COc1ccccc1)C(F)F,67.8